A distorted molecule: calculated positions (Å) and forces (eV/Å, ±0.009); atoms in the order of the SMILES, hydrogens last

**C=Cc1ccc(C=C)cc1**

Energy above the relaxed shape: 0.315 eV

atom x y z Fx Fy Fz
C1 -0.313 1.492 -3.441 0.884 -0.184 -2.544
C2 0.462 0.666 -2.754 2.078 -0.947 -1.228
C3 0.339 0.263 -1.378 0.407 -0.574 1.050
C4 -0.669 0.746 -0.552 -0.563 -0.327 0.157
C5 -0.802 0.300 0.755 -0.583 1.021 0.216
C6 0.107 -0.566 1.334 0.632 -0.190 -1.224
C7 0.075 -0.982 2.696 -0.838 -0.777 2.172
C8 -0.882 -0.679 3.609 -0.014 0.585 -0.803
C9 1.116 -1.059 0.500 1.353 -0.508 0.794
C10 1.261 -0.650 -0.800 -1.466 1.051 -0.505
H11 -0.108 1.672 -4.536 -0.164 -0.170 1.439
H12 -1.185 1.926 -3.076 -1.216 0.717 0.730
H13 1.352 0.206 -3.301 -1.247 0.676 0.772
H14 -1.420 1.413 -0.956 0.084 0.091 0.080
H15 -1.593 0.722 1.377 0.109 -0.147 -0.260
H16 0.841 -1.697 3.028 -0.205 0.409 -0.310
H17 -0.844 -1.093 4.603 0.029 -0.013 0.082
H18 -1.717 0.018 3.388 0.690 -0.640 0.163
H19 1.914 -1.710 0.923 -0.840 0.392 -0.250
H20 2.045 -1.003 -1.407 0.869 -0.465 -0.530